Computed bond dissociation enthalpies (isolated molecules, 298.15 K, ±0.02 eV)

COc1cccc2cc(Br)[nH]c12

bond  radicals formed                                  bond dissociation enthalpy (eV)
C-H   COc1cccc2[c]c(Br)[nH]c12 + hydrogen atom, [H]    5.249
C-H   COc1cc[c]c2cc(Br)[nH]c12 + hydrogen atom, [H]    4.953
C-H   COc1[c]ccc2cc(Br)[nH]c12 + hydrogen atom, [H]    4.916
C-H   COc1c[c]cc2cc(Br)[nH]c12 + hydrogen atom, [H]    4.893
C-O   methoxy radical, C[O] + Brc1cc2ccc[c]c2[nH]1     4.469
C-H   [CH2]Oc1cccc2cc(Br)[nH]c12 + hydrogen atom, [H]  4.252
N-H   COc1cccc2c1[N]C(Br)=C2 + hydrogen atom, [H]      3.992
C-Br  COc1cccc2c[c][nH]c12 + bromine atom, [Br]        3.765
C-O   methyl radical, [CH3] + [O]c1cccc2cc(Br)[nH]c12  2.543

CC(=O)OC1CC(Cl)CCC1=O

bond  radicals formed                                 bond dissociation enthalpy (eV)
C-O   acetyl radical, C[C]=O + [O]C1CC(Cl)CCC1=O      4.304
C-H   CC(=O)OC1[CH]C(Cl)CCC1=O + hydrogen atom, [H]   4.299
C-H   [CH2]C(=O)OC1CC(Cl)CCC1=O + hydrogen atom, [H]  4.284
C-H   CC(=O)OC1CC(Cl)[CH]CC1=O + hydrogen atom, [H]   4.257
C-H   CC(=O)OC1C[C](Cl)CCC1=O + hydrogen atom, [H]    4.213
C-C   methyl radical, [CH3] + O=[C]OC1CC(Cl)CCC1=O    4.154
C-H   CC(=O)OC1CC(Cl)C[CH]C1=O + hydrogen atom, [H]   4.063
C-H   CC(=O)O[C]1CC(Cl)CCC1=O + hydrogen atom, [H]    3.919
C-Cl  CC(=O)OC1C[CH]CCC1=O + chlorine atom, [Cl]      3.683
C-O   CC([O])=O + O=C1[CH]CC(Cl)CC1                   3.509

NC(=O)C(=O)C1CC1

bond  radicals formed                           bond dissociation enthalpy (eV)
N-H   [NH]C(=O)C(=O)C1CC1 + hydrogen atom, [H]  5.073
C-H   NC(=O)C(=O)C1[CH]C1 + hydrogen atom, [H]  4.755
C-H   NC(=O)C(=O)[C]1CC1 + hydrogen atom, [H]   4.548
C-N   amino radical, [NH2] + O=[C]C(=O)C1CC1    4.400
C-C   NC(=O)[C]=O + [CH]1CC1                    4.384
C-C   N[C]=O + O=[C]C1CC1                       3.498